# Calculated bond strengths (gas phase, 298.15 K, ±2 kJ/mol)

## CC(C)(CN)CCl

| bond | radicals formed | bond dissociation enthalpy (kJ/mol) |
| --- | --- | --- |
| C-C | methyl radical ([CH3]) + C[C](CN)CCl | 361 |
| C-C | C[C](C)CCl + [CH2]N | 329 |
| C-N | [CH2]C(C)(C)CCl + amino radical ([NH2]) | 364 |
| C-C | C[C](C)CN + [CH2]Cl | 368 |
| C-Cl | [CH2]C(C)(C)CN + chlorine atom ([Cl]) | 362 |
| C-H | [CH2]C(C)(CN)CCl + hydrogen atom ([H]) | 427 |
| C-H | CC(C)([CH]N)CCl + hydrogen atom ([H]) | 389 |
| N-H | CC(C)(C[NH])CCl + hydrogen atom ([H]) | 416 |
| C-H | CC(C)([CH]Cl)CN + hydrogen atom ([H]) | 412 |

## CC(C)(CN)CS

| bond | radicals formed | bond dissociation enthalpy (kJ/mol) |
| --- | --- | --- |
| C-C | methyl radical ([CH3]) + C[C](CN)CS | 360 |
| C-C | C[C](C)CS + [CH2]N | 330 |
| C-N | [CH2]C(C)(C)CS + amino radical ([NH2]) | 364 |
| C-C | C[C](C)CN + [CH2]S | 345 |
| C-S | [CH2]C(C)(C)CN + sulfanyl radical ([SH]) | 319 |
| C-H | [CH2]C(C)(CN)CS + hydrogen atom ([H]) | 426 |
| C-H | CC(C)([CH]N)CS + hydrogen atom ([H]) | 389 |
| N-H | CC(C)(C[NH])CS + hydrogen atom ([H]) | 415 |
| C-H | CC(C)([CH]S)CN + hydrogen atom ([H]) | 398 |
| S-H | CC(C)(CN)C[S] + hydrogen atom ([H]) | 363 |

## CC(C)(CN)c1ccccc1

| bond | radicals formed | bond dissociation enthalpy (kJ/mol) |
| --- | --- | --- |
| C-C | methyl radical ([CH3]) + C[C](CN)c1ccccc1 | 323 |
| C-C | C[C](C)c1ccccc1 + [CH2]N | 289 |
| C-N | [CH2]C(C)(C)c1ccccc1 + amino radical ([NH2]) | 364 |
| C-C | C[C](C)CN + phenyl radical ([c]1ccccc1) | 416 |
| C-H | [CH2]C(C)(CN)c1ccccc1 + hydrogen atom ([H]) | 426 |
| C-H | CC(C)([CH]N)c1ccccc1 + hydrogen atom ([H]) | 384 |
| N-H | CC(C)(C[NH])c1ccccc1 + hydrogen atom ([H]) | 420 |
| C-H | CC(C)(CN)c1[c]cccc1 + hydrogen atom ([H]) | 466 |
| C-H | CC(C)(CN)c1c[c]ccc1 + hydrogen atom ([H]) | 470 |
| C-H | CC(C)(CN)c1cc[c]cc1 + hydrogen atom ([H]) | 473 |

## CC(C)(CO)C(F)(F)F

| bond | radicals formed | bond dissociation enthalpy (kJ/mol) |
| --- | --- | --- |
| C-C | methyl radical ([CH3]) + C[C](CO)C(F)(F)F | 377 |
| C-C | C[C](C)C(F)(F)F + [CH2]O | 356 |
| C-O | [CH2]C(C)(C)C(F)(F)F + hydroxyl radical ([OH]) | 396 |
| C-C | C[C](C)CO + F[C](F)F | 412 |
| C-F | CC(C)(CO)[C](F)F + fluorine atom ([F]) | 534 |
| C-H | [CH2]C(C)(CO)C(F)(F)F + hydrogen atom ([H]) | 431 |
| C-H | CC(C)([CH]O)C(F)(F)F + hydrogen atom ([H]) | 401 |
| O-H | CC(C)(C[O])C(F)(F)F + hydrogen atom ([H]) | 439 |

## CC(C)(CO)CC(=O)O

| bond | radicals formed | bond dissociation enthalpy (kJ/mol) |
| --- | --- | --- |
| C-C | methyl radical ([CH3]) + C[C](CO)CC(=O)O | 369 |
| C-C | C[C](C)CC(=O)O + [CH2]O | 359 |
| C-O | [CH2]C(C)(C)CC(=O)O + hydroxyl radical ([OH]) | 409 |
| C-C | C[C](C)CO + [CH2]C(=O)O | 358 |
| C-C | [CH2]C(C)(C)CO + O=[C]O | 396 |
| C-O | CC(C)(CO)C[C]=O + hydroxyl radical ([OH]) | 463 |
| C-H | [CH2]C(C)(CO)CC(=O)O + hydrogen atom ([H]) | 428 |
| C-H | CC(C)([CH]O)CC(=O)O + hydrogen atom ([H]) | 408 |
| O-H | CC(C)(C[O])CC(=O)O + hydrogen atom ([H]) | 443 |
| C-H | CC(C)([CH]C(=O)O)CO + hydrogen atom ([H]) | 405 |
| O-H | CC(C)(CO)CC([O])=O + hydrogen atom ([H]) | 460 |

## CC(C)(CO)CC(F)(F)F

| bond | radicals formed | bond dissociation enthalpy (kJ/mol) |
| --- | --- | --- |
| C-C | methyl radical ([CH3]) + C[C](CO)CC(F)(F)F | 362 |
| C-C | C[C](C)CC(F)(F)F + [CH2]O | 347 |
| C-O | [CH2]C(C)(C)CC(F)(F)F + hydroxyl radical ([OH]) | 402 |
| C-C | C[C](C)CO + [CH2]C(F)(F)F | 374 |
| C-C | [CH2]C(C)(C)CO + F[C](F)F | 419 |
| C-F | CC(C)(CO)C[C](F)F + fluorine atom ([F]) | 528 |
| C-H | [CH2]C(C)(CO)CC(F)(F)F + hydrogen atom ([H]) | 428 |
| C-H | CC(C)([CH]O)CC(F)(F)F + hydrogen atom ([H]) | 403 |
| O-H | CC(C)(C[O])CC(F)(F)F + hydrogen atom ([H]) | 440 |
| C-H | CC(C)([CH]C(F)(F)F)CO + hydrogen atom ([H]) | 424 |

## CC(C)(CO)CC(N)=O

| bond | radicals formed | bond dissociation enthalpy (kJ/mol) |
| --- | --- | --- |
| C-C | methyl radical ([CH3]) + C[C](CO)CC(N)=O | 363 |
| C-C | C[C](C)CC(N)=O + [CH2]O | 361 |
| C-O | [CH2]C(C)(C)CC(N)=O + hydroxyl radical ([OH]) | 411 |
| C-C | C[C](C)CO + [CH2]C(N)=O | 361 |
| C-C | [CH2]C(C)(C)CO + N[C]=O | 374 |
| C-N | CC(C)(CO)C[C]=O + amino radical ([NH2]) | 419 |
| C-H | [CH2]C(C)(CO)CC(N)=O + hydrogen atom ([H]) | 422 |
| C-H | CC(C)([CH]O)CC(N)=O + hydrogen atom ([H]) | 391 |
| O-H | CC(C)(C[O])CC(N)=O + hydrogen atom ([H]) | 445 |
| C-H | CC(C)([CH]C(N)=O)CO + hydrogen atom ([H]) | 407 |
| N-H | CC(C)(CO)CC([NH])=O + hydrogen atom ([H]) | 469 |

## CC(C)(CO)CC1CC1

| bond | radicals formed | bond dissociation enthalpy (kJ/mol) |
| --- | --- | --- |
| C-C | methyl radical ([CH3]) + C[C](CO)CC1CC1 | 367 |
| C-C | C[C](C)CC1CC1 + [CH2]O | 354 |
| C-O | [CH2]C(C)(C)CC1CC1 + hydroxyl radical ([OH]) | 398 |
| C-C | C[C](C)CO + [CH2]C1CC1 | 353 |
| C-C | [CH2]C(C)(C)CO + [CH]1CC1 | 411 |
| C-H | [CH2]C(C)(CO)CC1CC1 + hydrogen atom ([H]) | 425 |
| C-H | CC(C)([CH]O)CC1CC1 + hydrogen atom ([H]) | 401 |
| O-H | CC(C)(C[O])CC1CC1 + hydrogen atom ([H]) | 436 |
| C-H | CC(C)([CH]C1CC1)CO + hydrogen atom ([H]) | 404 |
| C-H | CC(C)(CO)C[C]1CC1 + hydrogen atom ([H]) | 442 |
| C-H | CC(C)(CO)CC1[CH]C1 + hydrogen atom ([H]) | 455 |